**Vibrations (calculated, isolated molecules, harmonic)**

COC(=O)[C@@H]1CCC[C@@H](C)N1, C8H15NO2

Frequencies (harmonic, cm-1): 39, 91, 110, 158, 174, 216, 237, 262, 307, 336, 357, 388, 470, 475, 521, 599, 609, 776, 801, 820, 852, 882, 905, 929, 987, 1000, 1019, 1031, 1082, 1117, 1133, 1156, 1181, 1185, 1213, 1220, 1244, 1263, 1299, 1318, 1352, 1367, 1374, 1390, 1393, 1405, 1419, 1475, 1480, 1488, 1491, 1496, 1503, 1506, 1508, 1521, 1784, 2963, 3017, 3027, 3030, 3034, 3057, 3065, 3080, 3084, 3110, 3120, 3121, 3148, 3179, 3519
Zero-point energy: 605.7 kJ/mol
Entropy at 298.15 K (vibrations below 60 cm^-1 counted as 60): 431.4 J/(mol K)
Rotational constants (GHz): 1.914, 0.772, 0.653

COC(=O)[C@@H]1CCC[C@H](C)N1, C8H15NO2

Frequencies (harmonic, cm-1): 36, 100, 135, 158, 165, 182, 238, 264, 288, 320, 348, 419, 432, 477, 515, 534, 653, 776, 792, 825, 859, 893, 915, 938, 987, 998, 1025, 1050, 1083, 1128, 1146, 1176, 1185, 1186, 1217, 1222, 1250, 1266, 1295, 1333, 1342, 1356, 1370, 1385, 1398, 1410, 1420, 1473, 1480, 1487, 1488, 1496, 1501, 1507, 1508, 1509, 1792, 2888, 2908, 3020, 3030, 3036, 3050, 3066, 3080, 3085, 3110, 3116, 3123, 3148, 3180, 3533
Zero-point energy: 604.7 kJ/mol
Entropy at 298.15 K (vibrations below 60 cm^-1 counted as 60): 432.8 J/(mol K)
Rotational constants (GHz): 2.234, 0.650, 0.522

Cc1ccc([C@@H]2C=CCC[C@@H]2C=O)cc1, C14H16O

Frequencies (harmonic, cm-1): 13, 45, 51, 68, 77, 139, 174, 206, 259, 291, 326, 357, 380, 391, 418, 436, 509, 532, 540, 619, 650, 682, 737, 747, 785, 821, 837, 859, 884, 903, 934, 957, 971, 990, 994, 1008, 1030, 1040, 1064, 1065, 1076, 1108, 1132, 1133, 1166, 1205, 1208, 1231, 1244, 1250, 1283, 1299, 1326, 1329, 1340, 1366, 1379, 1393, 1418, 1423, 1425, 1446, 1485, 1497, 1502, 1502, 1552, 1620, 1663, 1702, 1773, 2923, 3021, 3032, 3035, 3039, 3055, 3066, 3084, 3106, 3128, 3151, 3165, 3168, 3172, 3182, 3188
Zero-point energy: 692.5 kJ/mol
Entropy at 298.15 K (vibrations below 60 cm^-1 counted as 60): 494.8 J/(mol K)
Rotational constants (GHz): 0.999, 0.417, 0.342

O=C(CS)C(=O)CC1CCC1, C8H12O2S

Frequencies (harmonic, cm-1): 32, 44, 75, 91, 120, 152, 173, 231, 269, 306, 372, 392, 459, 513, 546, 609, 689, 719, 769, 778, 796, 851, 898, 922, 938, 958, 979, 986, 1038, 1086, 1121, 1132, 1186, 1201, 1225, 1255, 1260, 1264, 1270, 1275, 1292, 1315, 1344, 1383, 1449, 1474, 1485, 1494, 1520, 1752, 1763, 2712, 3048, 3057, 3063, 3066, 3071, 3099, 3117, 3123, 3126, 3137, 3171
Zero-point energy: 490.7 kJ/mol
Entropy at 298.15 K (vibrations below 60 cm^-1 counted as 60): 456.8 J/(mol K)
Rotational constants (GHz): 1.469, 0.585, 0.533